Computed positions (Å) and forces (eV/Å, ±0.009), one bond to hydrogen stretched or pressed. Atoms in the order of the SMILES, hydrogens last

molecule,bond,relaxed length (Å),length (Å),"force on H, away from its neighbour (eV/Å)",energy above the relaxed shape (eV)
C1=N[C@@H]1Cc1ccccc1,C1–H11,1.08,0.99,3.92,0.16

**C1=N[C@@H]1Cc1ccccc1**

atom,x (Å),y (Å),z (Å),Fx (eV/Å),Fy (eV/Å),Fz (eV/Å)
C1,-3.04,1.83,-0.13,3.14,-1.78,-1.23
N2,-2.72,0.99,-1.01,0.10,-0.05,-0.02
C3,-1.62,1.54,-0.08,-0.06,-0.03,-0.05
C4,-1.02,0.61,0.94,-0.01,0.00,0.02
C5,0.16,-0.15,0.39,0.04,-0.01,0.00
C6,1.43,0.00,0.94,-0.01,0.02,0.01
C7,2.52,-0.69,0.42,-0.01,0.01,0.02
C8,2.35,-1.55,-0.66,0.01,-0.03,-0.04
C9,1.08,-1.71,-1.22,-0.02,0.03,0.03
C10,0.00,-1.02,-0.70,0.00,-0.02,-0.02
H11,-3.85,2.30,0.19,-3.20,1.85,1.30
H12,-0.93,2.22,-0.57,0.01,0.01,-0.01
H13,-0.71,1.18,1.82,0.00,-0.01,-0.01
H14,-1.79,-0.09,1.27,0.00,0.00,0.00
H15,1.57,0.67,1.78,0.00,-0.01,-0.01
H16,3.50,-0.56,0.85,0.01,0.00,0.01
H17,3.19,-2.09,-1.07,0.00,0.01,0.01
H18,0.94,-2.38,-2.05,0.00,0.00,-0.01
H19,-0.98,-1.13,-1.14,0.00,0.00,0.00